Deprotonation enthalpies (calculated, isolated molecules, 298.15 K, from a machine-learned potential, ±0.5 kcal/mol)

**C#CCCC(CN)CO**

ion formed: atom, deprotonation enthalpy (kcal/mol)
C#CCCC(CN)C[O-]: O, 368.6
[C-]#CCCC(CN)CO: C, 373.3
C#CCCC(C[NH-])CO: N, 375.4

**C#CCCC(CO)CCO**

C#CCCC(C[O-])CCO: O, 353.1
C#CCCC(CO)CC[O-]: O, 353.7
[C-]#CCCC(CO)CCO: C, 374.9

**C#CCCC(CO)S(C)(=O)=O**

C#CCCC(C[O-])S(C)(=O)=O: O, 354.8
C#CCCC(CO)S([CH2-])(=O)=O: C, 358.0
C#CCC[C-](CO)S(C)(=O)=O: C, 360.1
[C-]#CCCC(CO)S(C)(=O)=O: C, 365.0

**C=C(C)C(C)CO**

C=C(C)C(C)C[O-]: O, 372.6

**C=C(C)C(CO)CCOC**

C=C(C)C(C[O-])CCOC: O, 370.7

**C=C(C)CC(CO)CCO**

C=C(C)CC(C[O-])CCO: O, 355.7
C=C(C)CC(CO)CC[O-]: O, 360.4

**C=C(C)CCCO**

C=C(C)CCC[O-]: O, 374.7

**C=CC(C)CO**

C=CC(C)C[O-]: O, 374.2

**C=CC(CC)CO**

C=CC(CC)C[O-]: O, 373.6

**C=CC(CO)CS(C)(=O)=O**

C=CC(C[O-])CS(C)(=O)=O: O, 355.8
C=CC(CO)CS([CH2-])(=O)=O: C, 357.7
C=CC([CH-]S(C)(=O)=O)CO: C, 359.6

**C=CCC(CO)CC(=O)OC**

C=CCC([CH-]C(=O)OC)CO: C, 359.0
C=CCC(C[O-])CC(=O)OC: O, 367.9